**Computed isomers (isolated molecules, 298.15 K)**

**C12H9N3 (±3 kJ/mol)**

isomer                         relative enthalpy (kJ/mol)
N#Cc1ccnc(Cc2ccccc2)n1         0.0
N#C[C@@H]1Cc2c1c(N)cc1cccnc21  46.3
C#Cc1nccc(-c2ccc(N)cc2)n1      114.9
C#Cc1ccc(Cc2cncnn2)cc1         238.1

**C6H8F3NO3 (±2 kJ/mol)**

isomer                       relative enthalpy (kJ/mol)
CC(=O)NCOC(=O)CC(F)(F)F      0.0
COC(=O)CC(=O)NCC(F)(F)F      12.6
CC(=O)COC(=O)NCC(F)(F)F      31.4
O=CN(COC(F)(F)F)C[C@@H]1CO1  202.8

**C15H17N3O2S (±1.3 kJ/mol)**

isomer                                     relative enthalpy (kJ/mol)
C[C@@H]1CCCS[C@]1(C)OC(=O)c1cnc2cnccc2n1   0.0
C[C@@H]1CCCS[C@@]1(C)OC(=O)c1cnc2cnccc2n1  15.5